Deprotonation enthalpies (computed, isolated molecules, 298.15 K, ±0.5 kcal/mol)

NC(=O)c1nc(S)co1:

ion formed	atom	deprotonation enthalpy (kcal/mol)
[NH-]C(=O)c1nc(S)co1	N	352.3

NC(=O)c1nc([N+](=O)[O-])co1:

ion formed	atom	deprotonation enthalpy (kcal/mol)
[NH-]C(=O)c1nc([N+](=O)[O-])co1	N	343.8

NC(=O)c1ncco1:

ion formed	atom	deprotonation enthalpy (kcal/mol)
[NH-]C(=O)c1ncco1	N	355.8

NCc1coc(-c2ccccc2)n1:

ion formed	atom	deprotonation enthalpy (kcal/mol)
[NH-]Cc1coc(-c2ccccc2)n1	N	388.1